# Calculated isomers (gas phase, 298.15 K)

## C9H16O (±0.5 kcal/mol)

isomer: enthalpy above the lowest of these (kcal/mol)
OC[C@@H]1CC[C@@H](C2CC2)C1: 14.7
CC/C=C/C(=O)CC(C)C: 0.0

## C6H10O4S (±0.2 kcal/mol)

CS(=O)(=O)/C=C/[C@@H](C=O)CO: 0.1
CS(=O)(=O)/C=C\[C@@H](C=O)CO: 0.0

## C20H21N3O (±0.3 kcal/mol)

O=C(c1cnc2c(n1)[C@@H]1CCC[C@H]1N2)[C@@H]1CCCc2ccccc21: 15.4
O=C(c1cnc2c(n1)[C@@H]1CCC[C@H]1N2)[C@H]1CCCc2ccccc21: 15.0
O=C(c1cnc2c(n1)[C@@H]1CCC[C@@H]1N2)[C@@H]1CCCc2ccccc21: 1.0
O=C(c1cnc2c(n1)[C@@H]1CCC[C@@H]1N2)[C@H]1CCCc2ccccc21: 0.0

## C11H9FN4O (±0.7 kcal/mol)

CN[C@@H](C=O)n1cnc2c(F)ccc(C#N)c21: 21.1
O=C(Nc1cccnc1)Nc1cncc(F)c1: 0.0

## C8H13NO2S (±0.5 kcal/mol)

C#CN1CCC(S(C)(=O)=O)CC1: 80.4
C#C[C@@H]1CCC[C@@H](S(C)(=O)=O)N1: 73.1
C#CC1CCN(S(C)(=O)=O)CC1: 69.9
C[S@@](=O)[C@@H](CN)Cc1ccco1: 60.6
C[S@@](=O)C[C@H](CN)c1ccco1: 59.9
NCCOCOCc1cccs1: 53.5
CS[C@@H]1CC[C@@H](NC(C)=O)C1=O: 16.4
CC(=O)N[C@@H]1CCC(=O)[C@H](S)C1: 12.5
CS[C@@H]1C[C@@H](C(N)=O)CCC1=O: 10.7
CC(=O)N[C@@H]1C[C@H](S)CCC1=O: 9.9
CS[C@@H]1CCC(=O)[C@@H](C(N)=O)C1: 9.7
CC(C)(C)[C@@H]1C(=O)NC(=O)[C@H]1S: 0.0

## C14H21NO3S2 (±0.3 kcal/mol)

CCO[C@@H]1CC[C@@H]1S(=O)(=O)CCc1cc(SC)ccn1: 2.4
CCO[C@@H]1CC[C@H]1S(=O)(=O)CCc1cc(SC)ccn1: 0.0

## C14H19NOS (±0.3 kcal/mol)

c1ccc(CS[C@@H]2C[C@@H]3CNCO[C@@H]3C2)cc1: 4.7
c1ccc(CS[C@@H]2C[C@H]3CNCO[C@@H]3C2)cc1: 2.6
c1ccc(CS[C@@H]2C[C@@H]3CNCO[C@H]3C2)cc1: 2.4
c1ccc(CS[C@@H]2C[C@H]3CNCO[C@H]3C2)cc1: 0.0

## C10H10N2O3 (±0.2 kcal/mol)

Cc1ccc([C@@H]2NC(=O)[C@@H]2[N+](=O)[O-])cc1: 1.2
Cc1ccc([C@@H]2NC(=O)[C@H]2[N+](=O)[O-])cc1: 0.0